Electron affinities of radicals (calculated, isolated molecules, 298.15 K, from a machine-learned potential, ±0.5 kcal/mol)

radical: anion, electron affinity (kcal/mol)
- [C]#CN1CCC(Cl)CC1: [C-]#CN1CCC(Cl)CC1, 50.1